Effects of one substituent (computed, isolated molecules, 298.15 K, ±2 kJ/mol)

Bond dissociation enthalpy

{"substituent": "methyl", "molecule": "CCC(=O)Nc1cccc(F)c1", "product": "CCC(=O)[N]c1cccc(F)c1 + [H]", "bond_dissociation_enthalpy_kj_per_mol": 405}
{"substituent": "H", "molecule": "CC(=O)Nc1cccc(F)c1", "product": "CC(=O)[N]c1cccc(F)c1 + [H]", "bond_dissociation_enthalpy_kj_per_mol": 406}
{"substituent": "hydroxy", "molecule": "O=C(CO)Nc1cccc(F)c1", "product": "O=C(CO)[N]c1cccc(F)c1 + [H]", "bond_dissociation_enthalpy_kj_per_mol": 406}
{"substituent": "isopropyl", "molecule": "CC(C)CC(=O)Nc1cccc(F)c1", "product": "CC(C)CC(=O)[N]c1cccc(F)c1 + [H]", "bond_dissociation_enthalpy_kj_per_mol": 407}
{"substituent": "trifluoromethyl", "molecule": "O=C(CC(F)(F)F)Nc1cccc(F)c1", "product": "O=C(CC(F)(F)F)[N]c1cccc(F)c1 + [H]", "bond_dissociation_enthalpy_kj_per_mol": 408}
{"substituent": "nitro", "molecule": "O=C(C[N+](=O)[O-])Nc1cccc(F)c1", "product": "O=C(C[N+](=O)[O-])[N]c1cccc(F)c1 + [H]", "bond_dissociation_enthalpy_kj_per_mol": 409}
{"substituent": "mercapto", "molecule": "O=C(CS)Nc1cccc(F)c1", "product": "O=C(CS)[N]c1cccc(F)c1 + [H]", "bond_dissociation_enthalpy_kj_per_mol": 412}
{"substituent": "benzyl", "molecule": "O=C(CCc1ccccc1)Nc1cccc(F)c1", "product": "O=C(CCc1ccccc1)[N]c1cccc(F)c1 + [H]", "bond_dissociation_enthalpy_kj_per_mol": 413}
{"substituent": "methoxycarbonyl", "molecule": "COC(=O)CC(=O)Nc1cccc(F)c1", "product": "COC(=O)CC(=O)[N]c1cccc(F)c1 + [H]", "bond_dissociation_enthalpy_kj_per_mol": 417}
{"substituent": "formyl", "molecule": "O=CCC(=O)Nc1cccc(F)c1", "product": "O=CCC(=O)[N]c1cccc(F)c1 + [H]", "bond_dissociation_enthalpy_kj_per_mol": 418}
{"substituent": "ethyl", "molecule": "CCCC(=O)Nc1cccc(F)c1", "product": "CCCC(=O)[N]c1cccc(F)c1 + [H]", "bond_dissociation_enthalpy_kj_per_mol": 418}
{"substituent": "acetyl", "molecule": "CC(=O)CC(=O)Nc1cccc(F)c1", "product": "CC(=O)CC(=O)[N]c1cccc(F)c1 + [H]", "bond_dissociation_enthalpy_kj_per_mol": 418}

{"substituent": "2-furyl", "molecule": "N#CCC(=O)CC(O)c1ccco1", "product": "N#CCC(=O)C[CH]c1ccco1 + [OH]", "bond_dissociation_enthalpy_kj_per_mol": 337}
{"substituent": "ethynyl", "molecule": "C#CC(O)CC(=O)CC#N", "product": "C#C[CH]CC(=O)CC#N + [OH]", "bond_dissociation_enthalpy_kj_per_mol": 348}
{"substituent": "carbamoyl", "molecule": "N#CCC(=O)CC(O)C(N)=O", "product": "N#CCC(=O)C[CH]C(N)=O + [OH]", "bond_dissociation_enthalpy_kj_per_mol": 389}
{"substituent": "H", "molecule": "N#CCC(=O)CCO", "product": "[CH2]CC(=O)CC#N + [OH]", "bond_dissociation_enthalpy_kj_per_mol": 400}
{"substituent": "cyanomethyl", "molecule": "N#CCC(=O)CC(O)CC#N", "product": "N#CC[CH]CC(=O)CC#N + [OH]", "bond_dissociation_enthalpy_kj_per_mol": 405}
{"substituent": "chloro", "molecule": "N#CCC(=O)CC(O)Cl", "product": "N#CCC(=O)C[CH]Cl + [OH]", "bond_dissociation_enthalpy_kj_per_mol": 406}

Hydrolysis of the C(=O)-N bond with O

{"substituent": "fluoro", "molecule": "O=C(NC(F)Cl)c1ccccc1", "product": "NC(F)Cl + O=C(O)c1ccccc1", "reaction_enthalpy_kj_per_mol": -1}
{"substituent": "nitro", "molecule": "O=C(NC(Cl)[N+](=O)[O-])c1ccccc1", "product": "NC(Cl)[N+](=O)[O-] + O=C(O)c1ccccc1", "reaction_enthalpy_kj_per_mol": 0}
{"substituent": "cyano", "molecule": "N#CC(Cl)NC(=O)c1ccccc1", "product": "N#CC(N)Cl + O=C(O)c1ccccc1", "reaction_enthalpy_kj_per_mol": 1}
{"substituent": "dimethylamino", "molecule": "CN(C)C(Cl)NC(=O)c1ccccc1", "product": "CN(C)C(N)Cl + O=C(O)c1ccccc1", "reaction_enthalpy_kj_per_mol": 1}
{"substituent": "chloro", "molecule": "O=C(NC(Cl)Cl)c1ccccc1", "product": "NC(Cl)Cl + O=C(O)c1ccccc1", "reaction_enthalpy_kj_per_mol": 2}
{"substituent": "H", "molecule": "O=C(NCCl)c1ccccc1", "product": "NCCl + O=C(O)c1ccccc1", "reaction_enthalpy_kj_per_mol": 2}
{"substituent": "acetoxy", "molecule": "CC(=O)OC(Cl)NC(=O)c1ccccc1", "product": "CC(=O)OC(N)Cl + O=C(O)c1ccccc1", "reaction_enthalpy_kj_per_mol": 3}
{"substituent": "methoxycarbonyl", "molecule": "COC(=O)C(Cl)NC(=O)c1ccccc1", "product": "COC(=O)C(N)Cl + O=C(O)c1ccccc1", "reaction_enthalpy_kj_per_mol": 5}
{"substituent": "phenyl", "molecule": "O=C(NC(Cl)c1ccccc1)c1ccccc1", "product": "NC(Cl)c1ccccc1 + O=C(O)c1ccccc1", "reaction_enthalpy_kj_per_mol": 6}
{"substituent": "isopropyl", "molecule": "CC(C)C(Cl)NC(=O)c1ccccc1", "product": "CC(C)C(N)Cl + O=C(O)c1ccccc1", "reaction_enthalpy_kj_per_mol": 6}
{"substituent": "formyl", "molecule": "O=CC(Cl)NC(=O)c1ccccc1", "product": "NC(Cl)C=O + O=C(O)c1ccccc1", "reaction_enthalpy_kj_per_mol": 7}
{"substituent": "benzyl", "molecule": "O=C(NC(Cl)Cc1ccccc1)c1ccccc1", "product": "NC(Cl)Cc1ccccc1 + O=C(O)c1ccccc1", "reaction_enthalpy_kj_per_mol": 7}